## Geometry, calculated (gas phase, Å, at the energy minimum)

### O=C(O[C@@H]1CC[C@H]2CNC[C@@H]2OC1)c1nnsc1S, C11H15N3O3S2

34
O=C(O[C@@H]1CC[C@H]2CNC[C@@H]2OC1)c1nnsc1S C11H15N3O3S2
O 2.199 -1.947 -0.142
C 2.274 -1.447 0.964
O 1.407 -0.567 1.449
C 0.318 -0.187 0.574
C 0.766 0.908 -0.384
C -0.109 0.958 -1.638
C -1.513 1.463 -1.367
C -2.499 1.340 -2.520
N -3.830 1.448 -1.885
C -3.675 1.254 -0.435
C -2.254 0.746 -0.243
O -1.756 1.091 1.033
C -0.792 0.205 1.554
C 3.350 -1.758 1.920
N 3.392 -1.155 3.148
N 4.372 -1.506 3.882
S 5.358 -2.649 3.086
C 4.390 -2.645 1.693
S 4.760 -3.626 0.314
H 0.043 -1.069 -0.003
H 0.770 1.871 0.128
H 1.790 0.683 -0.681
H 0.370 1.597 -2.382
H -0.155 -0.046 -2.072
H -1.460 2.511 -1.054
H -2.362 0.375 -3.020
H -2.360 2.123 -3.265
H -4.462 0.765 -2.270
H -4.427 0.575 -0.038
H -3.767 2.204 0.095
H -2.218 -0.342 -0.389
H -1.271 -0.706 1.926
H -0.334 0.720 2.396
H 3.687 -3.190 -0.373

Rotational constants (GHz): 0.919, 0.121, 0.112

### O=C(O[C@@H]1CC[C@H]2CNC[C@H]2OC1)c1nnsc1S, C11H15N3O3S2

34
O=C(O[C@@H]1CC[C@H]2CNC[C@H]2OC1)c1nnsc1S C11H15N3O3S2
O 3.235 -0.753 0.055
C 2.542 -1.604 -0.468
O 1.214 -1.603 -0.459
C 0.566 -0.507 0.232
C -0.759 -1.047 0.724
C -1.540 -0.015 1.539
C -2.370 0.950 0.708
C -3.078 2.023 1.549
N -3.296 3.168 0.668
C -2.075 3.222 -0.131
C -1.585 1.778 -0.342
O -0.176 1.770 -0.182
C 0.469 0.651 -0.748
C 3.095 -2.769 -1.181
N 2.270 -3.682 -1.781
N 2.870 -4.644 -2.360
S 4.563 -4.496 -2.205
C 4.444 -3.058 -1.313
S 5.844 -2.217 -0.739
H 1.190 -0.210 1.075
H -1.351 -1.394 -0.127
H -0.545 -1.922 1.338
H -0.847 0.552 2.166
H -2.214 -0.538 2.219
H -3.133 0.376 0.173
H -2.420 2.341 2.363
H -4.014 1.683 1.988
H -4.084 2.971 0.062
H -1.301 3.742 0.436
H -2.236 3.761 -1.061
H -1.815 1.425 -1.352
H 1.475 0.967 -1.021
H -0.052 0.316 -1.652
H 5.116 -1.236 -0.174

Rotational constants (GHz): 0.962, 0.116, 0.110

### O=C(O[C@@H]1CC[C@@H]2CSCC[C@H]2C1)[C@@]1(O)CCNC[C@H](B(O)O)C1, C16H28BNO5S

52
O=C(O[C@@H]1CC[C@@H]2CSCC[C@H]2C1)[C@@]1(O)CCNC[C@H](B(O)O)C1 C16H28BNO5S
O 0.796 2.145 -1.638
C 0.114 1.733 -0.729
O -0.714 0.693 -0.811
C -0.731 -0.012 -2.080
C -2.029 -0.806 -2.084
C -1.940 -1.967 -3.068
C -0.807 -2.958 -2.711
C -1.346 -4.271 -2.158
S -0.047 -5.512 -1.958
C 1.102 -4.543 -0.954
C 1.436 -3.191 -1.567
C 0.191 -2.328 -1.732
C 0.502 -0.913 -2.196
C 0.154 2.323 0.670
O 0.925 3.510 0.615
C -1.269 2.691 1.156
C -1.850 1.776 2.225
N -1.162 1.806 3.531
C 0.077 2.573 3.611
C 1.254 1.887 2.920
B 2.532 2.813 2.786
O 2.679 4.038 3.378
O 3.610 2.313 2.115
C 0.861 1.293 1.564
H -0.724 0.738 -2.869
H -2.865 -0.150 -2.327
H -2.205 -1.184 -1.075
H -2.896 -2.491 -3.104
H -1.773 -1.568 -4.071
H -0.254 -3.198 -3.624
H -2.066 -4.715 -2.846
H -1.853 -4.107 -1.203
H 1.992 -5.163 -0.854
H 0.676 -4.409 0.043
H 2.149 -2.676 -0.917
H 1.919 -3.333 -2.537
H -0.286 -2.264 -0.745
H 1.321 -0.475 -1.624
H 0.831 -0.939 -3.238
H 1.413 3.479 -0.218
H -1.222 3.719 1.510
H -1.954 2.687 0.307
H -2.894 2.056 2.375
H -1.859 0.753 1.843
H -1.802 2.157 4.227
H -0.039 3.588 3.204
H 0.307 2.685 4.673
H 1.554 1.038 3.544
H 1.874 4.365 3.778
H 4.341 2.934 2.117
H 0.212 0.428 1.694
H 1.763 0.951 1.051

Rotational constants (GHz): 0.392, 0.103, 0.098

### O=C(O[C@@H]1CC[C@@H]2N[C@@H](Cc3ncon3)N[C@@H]21)c1ccccn1, C15H17N5O3

40
O=C(O[C@@H]1CC[C@@H]2N[C@@H](Cc3ncon3)N[C@@H]21)c1ccccn1 C15H17N5O3
O 0.309 -0.537 2.774
C 0.372 0.304 1.912
O 1.406 0.485 1.088
C 2.365 -0.579 1.058
C 3.635 -0.000 0.457
C 3.312 0.087 -1.032
C 2.595 -1.233 -1.323
N 1.520 -1.119 -2.311
C 0.325 -0.862 -1.504
C -0.938 -1.245 -2.255
C -2.156 -1.039 -1.429
N -2.651 0.207 -1.100
C -3.661 -0.107 -0.362
O -3.852 -1.414 -0.201
N -2.828 -2.038 -0.931
N 0.464 -1.598 -0.242
C 1.898 -1.633 0.028
C -0.721 1.304 1.676
C -1.822 1.271 2.528
C -2.844 2.185 2.315
C -2.727 3.078 1.258
C -1.588 3.020 0.461
N -0.592 2.158 0.659
H 2.477 -0.984 2.059
H 3.900 0.952 0.912
H 4.454 -0.702 0.631
H 4.186 0.233 -1.662
H 2.623 0.913 -1.211
H 3.308 -1.991 -1.645
H 1.403 -2.020 -2.764
H 0.305 0.202 -1.259
H -0.889 -2.298 -2.539
H -1.007 -0.644 -3.159
H -4.354 0.554 0.130
H 0.105 -2.539 -0.351
H 2.193 -2.623 0.371
H -1.848 0.545 3.325
H -3.711 2.201 2.962
H -3.495 3.809 1.052
H -1.470 3.698 -0.374

Rotational constants (GHz): 0.385, 0.251, 0.188

### O=C(O[C@@H]1CC[C@@H]2N[C@H](Cc3ncon3)N[C@H]21)c1ccccn1, C15H17N5O3

40
O=C(O[C@@H]1CC[C@@H]2N[C@H](Cc3ncon3)N[C@H]21)c1ccccn1 C15H17N5O3
O 1.516 -0.120 -1.554
C 0.407 0.135 -1.961
O -0.688 -0.554 -1.656
C -0.505 -1.692 -0.788
C -1.928 -2.254 -0.497
C -2.117 -2.251 1.046
C -0.672 -2.355 1.476
N -0.142 -2.064 2.801
C 1.273 -1.745 2.500
C 1.792 -0.588 3.358
C 1.132 0.701 3.027
N -0.160 1.022 3.407
C -0.314 2.180 2.858
O 0.741 2.616 2.178
N 1.713 1.612 2.296
N 1.378 -1.491 1.031
C 0.011 -1.338 0.592
C 0.131 1.295 -2.872
C 1.201 2.120 -3.207
C 0.963 3.195 -4.051
C -0.327 3.394 -4.524
C -1.325 2.510 -4.128
N -1.116 1.475 -3.315
H 0.147 -2.407 -1.289
H -2.005 -3.271 -0.877
H -2.672 -1.652 -1.014
H -2.553 -1.311 1.388
H -2.750 -3.068 1.385
H -0.298 -3.343 1.183
H -0.599 -1.225 3.146
H 1.878 -2.622 2.735
H 2.863 -0.480 3.194
H 1.624 -0.824 4.408
H -1.179 2.821 2.889
H 1.957 -0.693 0.806
H -0.417 -0.349 0.833
H 2.178 1.906 -2.803
H 1.765 3.861 -4.334
H -0.562 4.215 -5.186
H -2.341 2.638 -4.480

Rotational constants (GHz): 0.406, 0.179, 0.147

### O=C(O[C@@H]1CC[C@@H]2OCC[C@@H]2CN1)N1CC[C@@H](O)C1, C13H22N2O4

41
O=C(O[C@@H]1CC[C@@H]2OCC[C@@H]2CN1)N1CC[C@@H](O)C1 C13H22N2O4
O 2.136 -2.122 -0.113
C 1.678 -1.179 0.507
O 1.259 -0.026 -0.054
C 1.362 0.010 -1.518
C 1.172 1.467 -1.880
C -0.206 2.045 -1.567
C -1.259 1.735 -2.621
O -2.453 2.468 -2.321
C -3.344 1.575 -1.677
C -3.191 0.279 -2.451
C -1.684 0.247 -2.762
C -0.961 -0.736 -1.850
N 0.458 -0.879 -2.164
N 1.524 -1.159 1.845
C 1.981 -2.277 2.669
C 1.929 -1.698 4.078
C 0.807 -0.677 3.999
O 0.905 0.234 5.074
C 1.021 -0.040 2.625
H 2.369 -0.316 -1.764
H 1.932 2.033 -1.341
H 1.386 1.570 -2.946
H -0.131 3.131 -1.522
H -0.540 1.714 -0.582
H -0.905 2.117 -3.580
H -3.063 1.440 -0.624
H -4.339 2.009 -1.719
H -3.773 0.332 -3.369
H -3.516 -0.596 -1.887
H -1.508 -0.080 -3.785
H -1.126 -0.472 -0.797
H -1.417 -1.714 -2.000
H 0.767 -1.822 -1.977
H 2.978 -2.589 2.365
H 1.314 -3.132 2.552
H 1.762 -2.451 4.844
H 2.851 -1.164 4.310
H -0.160 -1.190 4.017
H 0.120 0.783 5.087
H 1.757 0.764 2.710
H 0.110 0.365 2.188

Rotational constants (GHz): 0.654, 0.194, 0.173